## Calculated geometry and vibrations (isolated molecules, Å, at the energy minimum)

### CC(C)N1CCO[C@@H](S(C)(=O)=O)C1, C8H17NO3S

30
C8H17NO3S
H -0.288 1.288 0.336
C -0.293 -0.657 1.209
H 0.162 -1.008 4.106
C -0.887 -1.173 3.881
H 2.067 0.917 -0.263
H 0.270 2.414 -3.282
C -0.488 0.258 0.014
H 1.034 0.112 -2.957
O -2.695 -0.426 2.152
C -1.090 0.039 -2.961
S -1.353 -0.111 2.554
H 1.753 -2.048 0.361
H -1.147 0.401 -3.987
C 1.785 -0.106 -0.551
C 0.220 0.481 -2.328
H 2.461 -0.441 -1.339
H -1.079 -2.203 3.594
H -1.521 0.186 -0.322
N 0.417 -0.192 -1.035
C 1.938 -1.010 0.653
H -0.523 2.428 -1.712
H -0.610 -1.676 0.959
H -1.164 -1.046 -2.968
H -1.517 -0.887 4.719
O 1.027 -0.639 1.686
C 0.310 2.005 -2.273
H 2.930 -0.925 1.089
H -1.950 0.443 -2.428
H 1.239 2.343 -1.814
O -1.007 1.233 2.908

Harmonic vibrations (cm^-1): 42, 53, 99, 109, 129, 185, 200, 224, 243, 248, 271, 281, 309, 320, 356, 377, 426, 472, 491, 510, 529, 553, 603, 758, 799, 829, 878, 904, 927, 933, 953, 972, 978, 1010, 1030, 1096, 1097, 1119, 1147, 1160, 1167, 1186, 1219, 1233, 1252, 1258, 1307, 1329, 1348, 1357, 1362, 1376, 1383, 1402, 1405, 1406, 1426, 1432, 1457, 1466, 1488, 1493, 1498, 1501, 1505, 1511, 1520, 2960, 2988, 3020, 3020, 3033, 3039, 3043, 3066, 3078, 3111, 3118, 3119, 3122, 3125, 3131, 3170, 3188
Zero-point energy: 677 kJ/mol
Entropy at 298.15 K (vibrations below 60 cm^-1 counted as 60): 490.1 J/(mol K)
Rotational constants (GHz): 1.231, 0.444, 0.382

### CC(C)N1CCO[C@@H]([N+](=O)[O-])C1, C7H14N2O3

26
C7H14N2O3
C 0.059 2.524 -0.282
N -0.304 0.076 0.190
C -0.893 1.329 -0.302
H 0.858 2.401 -1.014
O -0.339 -3.454 -0.009
C 0.222 -1.369 2.042
H 0.815 -0.288 -1.548
N 0.291 -2.687 -0.708
H -0.705 0.954 -2.434
O 0.232 -2.616 -1.926
C 1.289 -1.719 -0.041
H -0.647 -2.002 1.873
H -2.039 2.009 -1.992
O 1.338 -1.905 1.316
H -2.153 0.266 -1.693
C 0.928 -0.309 -0.468
H -0.483 3.434 -0.535
C -0.081 0.053 1.626
H 0.517 -1.422 3.087
C -1.483 1.123 -1.688
H 0.511 2.667 0.700
H -1.717 1.535 0.385
H -0.987 0.382 2.136
H 2.246 -2.026 -0.456
H 1.778 0.330 -0.187
H 0.746 0.714 1.929

Harmonic vibrations (cm^-1): 53, 63, 69, 144, 214, 223, 243, 254, 286, 323, 333, 393, 414, 479, 484, 520, 544, 624, 647, 764, 832, 859, 876, 895, 928, 949, 953, 1012, 1034, 1065, 1101, 1126, 1153, 1162, 1206, 1222, 1242, 1270, 1299, 1325, 1347, 1359, 1369, 1372, 1394, 1404, 1410, 1425, 1427, 1433, 1487, 1491, 1499, 1504, 1510, 1513, 1518, 1624, 2947, 2956, 3036, 3038, 3043, 3076, 3088, 3110, 3115, 3119, 3120, 3134, 3141, 3143
Zero-point energy: 585 kJ/mol
Entropy at 298.15 K (vibrations below 60 cm^-1 counted as 60): 446.2 J/(mol K)
Rotational constants (GHz): 1.436, 0.743, 0.587

### C[C@@H]1CN(CN)CCO1, C6H14N2O

23
C6H14N2O
H 1.856 0.425 0.508
H 2.110 -0.301 -1.096
N 0.289 -0.808 -0.207
H 1.177 -2.999 -1.299
C -0.736 -0.178 0.614
C 0.773 -2.029 0.431
H 1.584 2.141 -1.222
H -2.621 2.697 0.277
H 0.394 1.131 -2.076
H -0.345 0.101 1.607
H -1.696 0.787 -1.027
H -0.109 -2.600 0.722
C 0.806 1.391 -1.094
C 1.364 0.146 -0.438
H -1.852 2.077 1.741
H 1.334 -1.795 1.349
H -3.151 1.155 0.966
N 1.610 -2.863 -0.395
O -0.198 1.986 -0.295
H -1.554 -0.887 0.757
H 2.516 -2.445 -0.547
C -2.287 1.794 0.784
C -1.263 1.075 -0.060

Harmonic vibrations (cm^-1): 88, 145, 173, 216, 231, 287, 315, 331, 380, 419, 463, 492, 540, 618, 806, 836, 876, 913, 925, 936, 975, 1016, 1081, 1108, 1133, 1150, 1168, 1170, 1184, 1209, 1245, 1277, 1314, 1318, 1336, 1380, 1388, 1397, 1404, 1423, 1424, 1442, 1484, 1492, 1496, 1499, 1508, 1511, 1669, 2924, 2931, 2959, 2989, 3005, 3047, 3069, 3076, 3080, 3112, 3126, 3136, 3517, 3608
Zero-point energy: 549 kJ/mol
Entropy at 298.15 K (vibrations below 60 cm^-1 counted as 60): 387.6 J/(mol K)
Rotational constants (GHz): 3.236, 1.043, 0.838

### C[C@@H]1CN(Cc2ccccc2)CCO1, C12H17NO

31
C12H17NO
C -1.974 -0.390 -2.102
C -3.546 -1.949 -1.153
H 1.588 -0.642 2.015
H 1.666 0.109 -0.932
H 2.562 -2.409 0.545
H 0.417 2.997 0.943
C -0.728 1.268 -0.669
H 1.540 1.638 2.647
H -3.786 -1.835 0.978
H 1.605 2.495 -0.280
H -3.086 -1.826 -3.246
C 1.066 2.178 0.628
N 0.252 1.000 0.372
H 3.816 -1.638 1.529
H 2.727 2.726 1.887
H -1.266 2.175 -0.384
C -1.706 0.136 -0.842
H -2.147 0.002 1.248
C 3.098 -1.479 0.727
O 2.905 0.789 1.354
C -3.280 -1.431 0.112
C -2.367 -0.396 0.266
C 1.122 -0.110 0.004
C -2.891 -1.426 -2.261
H -0.238 1.474 -1.635
H -4.255 -2.755 -1.272
C 2.135 -0.378 1.101
C 2.072 1.873 1.718
H 0.512 -0.999 -0.158
H -1.457 0.010 -2.966
H 3.645 -1.206 -0.175

Harmonic vibrations (cm^-1): 27, 51, 66, 159, 173, 196, 220, 260, 306, 332, 356, 411, 414, 447, 465, 501, 507, 607, 621, 630, 710, 754, 827, 836, 863, 872, 918, 922, 929, 975, 990, 995, 1006, 1018, 1023, 1049, 1085, 1101, 1115, 1150, 1169, 1172, 1176, 1185, 1195, 1204, 1236, 1243, 1276, 1306, 1318, 1336, 1341, 1359, 1380, 1384, 1408, 1413, 1423, 1437, 1484, 1486, 1492, 1495, 1499, 1505, 1509, 1533, 1634, 1654, 2918, 2929, 2934, 2987, 3003, 3046, 3049, 3071, 3084, 3110, 3126, 3135, 3171, 3180, 3190, 3197, 3207
Zero-point energy: 715 kJ/mol
Entropy at 298.15 K (vibrations below 60 cm^-1 counted as 60): 461.8 J/(mol K)
Rotational constants (GHz): 1.435, 0.363, 0.333

### C[C@@H]1CN(Cl)CCO1, C5H10ClNO

18
C5H10ClNO
H 2.478 -0.822 -0.561
H -0.139 2.160 1.648
H 2.406 -1.520 1.060
O 0.797 0.518 0.941
Cl -2.374 0.338 -2.127
H -0.072 -1.340 1.044
H 0.369 0.004 -1.656
H -1.015 0.637 1.922
N -1.494 0.112 -0.637
C 1.871 -1.419 0.118
C -0.410 1.204 1.206
C 0.540 -0.748 0.352
H 1.730 -2.409 -0.312
H -0.470 -1.542 -1.379
H -0.627 2.046 -0.765
H -2.147 1.925 0.156
C -0.237 -0.572 -0.944
C -1.204 1.428 -0.067

Harmonic vibrations (cm^-1): 150, 165, 218, 228, 309, 347, 359, 423, 460, 504, 570, 740, 833, 908, 915, 928, 983, 1006, 1107, 1126, 1146, 1167, 1176, 1204, 1245, 1302, 1308, 1327, 1377, 1384, 1406, 1416, 1424, 1488, 1493, 1499, 1505, 1510, 2988, 3000, 3001, 3016, 3050, 3108, 3110, 3119, 3131, 3140
Zero-point energy: 403 kJ/mol
Entropy at 298.15 K (vibrations below 60 cm^-1 counted as 60): 362.8 J/(mol K)
Rotational constants (GHz): 3.165, 1.160, 0.893

### C[C@@H]1CN(F)CCO1, C5H10FNO

18
C5H10FNO
C -1.488 -0.884 0.714
N -0.726 0.105 1.458
H 2.548 1.395 -0.624
H 1.817 1.023 -2.191
H 1.194 0.883 1.529
C 0.629 0.167 0.935
F -0.581 -0.457 2.772
C 0.546 0.626 -0.516
H -2.052 0.562 -0.776
O -0.238 -0.289 -1.267
C -1.538 -0.403 -0.726
H -2.489 -0.940 1.135
C 1.909 0.694 -1.159
H 2.378 -0.288 -1.149
H 1.114 -0.815 0.982
H 0.061 1.609 -0.542
H -1.009 -1.867 0.766
H -2.075 -1.122 -1.339

Harmonic vibrations (cm^-1): 161, 179, 224, 267, 316, 380, 422, 459, 479, 510, 611, 832, 854, 910, 936, 949, 977, 1009, 1110, 1127, 1144, 1167, 1182, 1213, 1257, 1296, 1310, 1324, 1373, 1381, 1402, 1414, 1426, 1492, 1496, 1502, 1509, 1517, 2997, 3014, 3015, 3024, 3050, 3115, 3117, 3126, 3132, 3140
Zero-point energy: 406 kJ/mol
Entropy at 298.15 K (vibrations below 60 cm^-1 counted as 60): 352.3 J/(mol K)
Rotational constants (GHz): 3.384, 1.681, 1.203